# Conformers of C=C/C=C(/Br)C(=O)[N+](=O)[O-], calculated (gas phase, atoms numbered as in the SMILES, hydrogens last, machine-learned potential, ±0.4 kJ/mol)

{"conformer": "1", "shape": "C1-C2-C3-C4 180°; C3-C4-C6-O7 22°; C4-C6-N8-O9 69°", "relative_energy_kj_per_mol": 0.00}
{"conformer": "2", "shape": "C1-C2-C3-C4 178°; C3-C4-C6-O7 163°; C4-C6-N8-O9 -69°", "relative_energy_kj_per_mol": 5.22}
{"conformer": "3", "shape": "C1-C2-C3-C4 44°; C3-C4-C6-O7 -141°; C4-C6-N8-O9 -145°", "relative_energy_kj_per_mol": 13.00}
{"conformer": "4", "shape": "C1-C2-C3-C4 45°; C3-C4-C6-O7 60°; C4-C6-N8-O9 36°", "relative_energy_kj_per_mol": 17.63}